# Calculated heats of reaction (gas phase, 298.15 K, machine-learned potential, ±3 kJ/mol)

reaction	type	reaction enthalpy (kJ/mol)	Gibbs energy of reaction (kJ/mol)	log10 K
Fc1csc(Br)n1 + Cl = Fc1csc(Cl)n1 + Br	exchange of bromine for chlorine	4.6	4.7	-0.8
Fc1csc(Br)n1 + ClCl = Fc1nc(Br)sc1Cl + Cl	chlorination of the aromatic ring	-93.8	-92.4	16.2
Fc1csc(Br)n1 + O[N+](=O)[O-] = O=[N+]([O-])c1sc(Br)nc1F + O	nitration of the aromatic ring with nitric acid	-83.4	-78.4	13.7
Fc1csc(C2CC2)n1 + ClCl = Fc1nc(C2CC2)sc1Cl + Cl	chlorination of the aromatic ring	-95.1	-93.3	16.3
Fc1csc(C2CC2)n1 + ClCl = Fc1csc(C2CC2Cl)n1 + Cl	chlorination of a saturated carbon	-115.4	-113.2	19.8
Fc1csc(C2CC2)n1 + [H][H] = CC(C)c1nc(F)cs1	opening of the three-membered ring with hydrogen	-152.0	-118.9	20.8
Fc1csc(C2CC2)n1 + O[N+](=O)[O-] = O=[N+]([O-])c1sc(C2CC2)nc1F + O	nitration of the aromatic ring with nitric acid	-91.5	-85.8	15.0
Fc1csc(C2CC2)n1 + [H][H] = CCCc1nc(F)cs1	opening of the three-membered ring with hydrogen	-145.3	-113.8	19.9
Fc1csc(C2CC2)n1 + ClCl = Fc1csc(C2(Cl)CC2)n1 + Cl	chlorination of a saturated carbon	-116.0	-111.9	19.6
Fc1csc(F)n1 + ClCl = Fc1nc(F)c(Cl)s1 + Cl	chlorination of the aromatic ring	-92.9	-91.5	16.0
Fc1csc(F)n1 + O[N+](=O)[O-] = O=[N+]([O-])c1sc(F)nc1F + O	nitration of the aromatic ring with nitric acid	-84.4	-79.2	13.9